## Calculated bonds broken and formed (gas phase, 298.15 K, bond dissociation enthalpies in kJ/mol, from a machine-learned potential, ±2 kJ/mol)

CCC1CC(C)CO1 + O (water) -> CO (methanol) + CC1COC(C)C1
Broken: C-C in CCC1CC(C)CO1 378.9, O-H in O (water) 496.4
Formed: C-O in CO (methanol) 384.1, C-H in CC1COC(C)C1 428.8
ΔH = 875.3 - 812.9 = 62.4 kJ/mol